Isomers (calculated, gas phase, 298.15 K)

**C6H9FO (±0.18 kcal/mol)**

isomer	relative enthalpy (kcal/mol)
C=C(C)CO/C=C/F	0.5
C=C(C)CO/C=C\F	0.0

**C14H27N3O3S (±0.9 kcal/mol)**

isomer	relative enthalpy (kcal/mol)
CSCCO[C@]1(NO)CCNC[C@H]2NCC[C@H]3CO[C@]32C1	58.9
C[C@](CNN)(OCCC(=O)O)[C@H]1CNC[C@@H]2CCCS[C@@H]21	0.0

**C20H32O2 (±0.9 kcal/mol)**

isomer	relative enthalpy (kcal/mol)
O=C(O[C@H]1CC[C@H]2CC[C@@H]2C1)[C@H]1CC[C@@H]2CCCCCC[C@H]21	1.8
CC(C)c1ccccc1C[C@H]1CC[C@@H](C)C[C@H](OCCO)C1	0.0

**C11H10N8O2 (±0.3 kcal/mol)**

isomer	relative enthalpy (kcal/mol)
NC(=O)c1ncn(/C=N/OCc2cccc3n[nH]nc23)n1	2.3
NC(=O)c1ncn(/C=N\OCc2cccc3n[nH]nc23)n1	0.0

**C7H9FO3 (±0.2 kcal/mol)**

isomer	relative enthalpy (kcal/mol)
C=C[C@H](F)O/C=C/CC(=O)O	0.4
C=C[C@H](F)O/C=C\CC(=O)O	0.0

**C7H10O2 (±0.19 kcal/mol)**

isomer	relative enthalpy (kcal/mol)
C=C(C)/C=C(/C)C(=O)O	3.3
C=C(C)/C=C(\C)C(=O)O	0.0